Proton affinities, computed (gas phase, 298.15 K, ±0.5 kcal/mol):

CC(=O)NCC(N)C[N+](=O)[O-]:

ion formed: atom, proton affinity (kcal/mol)
- CC(=O)NCC([NH3+])C[N+](=O)[O-]: N, 226.0
- CC(=[OH+])NCC(N)C[N+](=O)[O-]: O, 223.8

CC(=O)OCC(N)CBr:

- CC(=O)OCC([NH3+])CBr: N, 224.3